# Geometry (calculated, gas phase, Å, at the energy minimum)

## COC(=O)[C@@]12C[C@@H](CN)O[C@H]1C[C@@H](C[C@H](O)C#N)CN2, C13H21N3O4

41
COC(=O)[C@@]12C[C@@H](CN)O[C@H]1C[C@@H](C[C@H](O)C#N)CN2
C -1.4139 -2.4973 2.7650
O -0.2673 -2.0003 2.0690
C -0.5547 -1.2911 0.9617
O -1.6818 -1.0218 0.6345
C 0.7528 -0.8739 0.2770
C 1.4277 -2.1083 -0.3266
C 0.8389 -2.1633 -1.7614
C -0.0086 -3.3803 -2.0541
N -1.0548 -3.5218 -1.0481
O 0.0080 -0.9985 -1.9066
C 0.5379 -0.0622 -0.9919
C -0.2441 1.2082 -0.7892
C 0.5134 2.0133 0.2831
C -0.2410 3.2549 0.7512
C -0.4828 4.3418 -0.2901
O -1.4892 3.9144 -1.1859
C 0.7616 4.6805 -1.0153
N 1.7255 4.9623 -1.5890
C 0.8309 1.1622 1.5197
N 1.5628 -0.0612 1.1713
H -2.0513 -1.6762 3.0832
H -1.0256 -3.0363 3.6215
H -1.9792 -3.1610 2.1157
H 2.5013 -1.9273 -0.3530
H 1.2226 -3.0199 0.2283
H 1.6462 -2.1061 -2.4982
H 0.6348 -4.2614 -2.0190
H -0.3894 -3.2865 -3.0768
H -1.6734 -2.7208 -1.0943
H -1.6117 -4.3436 -1.2363
H 1.5518 0.2193 -1.3154
H -0.2982 1.7740 -1.7171
H -1.2599 0.9907 -0.4653
H 1.4733 2.3260 -0.1401
H -1.2235 2.9760 1.1379
H 0.3142 3.7166 1.5713
H -0.7999 5.2494 0.2308
H -1.6710 4.6215 -1.8092
H 1.4555 1.7414 2.2004
H -0.1127 0.9463 2.0465
H 1.7749 -0.5795 2.0147

Rotational constants (GHz): 0.599, 0.212, 0.190

## CSc1cc(OC(C)=O)c(SC)o1, C8H10O3S2

23
CSc1cc(OC(C)=O)c(SC)o1
C -0.7263 -4.0782 1.3058
S 0.8093 -3.3719 0.6610
C 0.2586 -1.7756 0.2756
C 0.2658 -1.0911 -0.8998
C -0.1906 0.2177 -0.5735
O -0.4395 1.2673 -1.4213
C 0.5669 1.6362 -2.2695
C 0.1217 2.7906 -3.1109
O 1.6341 1.0949 -2.3039
C -0.4639 0.2501 0.7599
S -1.1387 1.4788 1.7671
C 0.2867 1.8199 2.8309
O -0.1870 -0.9819 1.2952
H -1.0669 -3.5152 2.1694
H -0.4905 -5.0959 1.6073
H -1.4901 -4.0930 0.5335
H 0.5786 -1.4661 -1.8564
H 0.9084 3.0494 -3.8095
H -0.7891 2.5274 -3.6435
H -0.1054 3.6384 -2.4678
H 0.5852 0.9193 3.3586
H 1.1125 2.2100 2.2431
H -0.0400 2.5689 3.5487

Rotational constants (GHz): 0.774, 0.416, 0.298

## C#CCCOC(=O)/C=C\OC, C8H10O3

21
C#CCCOC(=O)/C=C\OC
C -2.8750 -1.6777 3.9984
C -1.9585 -1.4816 3.2409
C -0.8773 -1.2626 2.2845
C -1.3103 -1.6658 0.8806
O -0.2206 -1.5436 -0.0377
C 0.0138 -0.2850 -0.4886
O -0.6391 0.6701 -0.1478
C 1.1449 -0.2928 -1.4186
C 1.6390 0.7988 -2.0227
O 1.1708 2.0368 -1.8489
C 1.8384 3.0297 -2.6191
H -3.6764 -1.8399 4.6749
H -0.5933 -0.2113 2.2806
H -0.0041 -1.8484 2.5729
H -2.1423 -1.0488 0.5498
H -1.5925 -2.7142 0.8519
H 1.6121 -1.2403 -1.6316
H 2.4807 0.7011 -2.7020
H 1.3908 3.9787 -2.3474
H 2.9030 3.0473 -2.3857
H 1.6960 2.8495 -3.6845

Rotational constants (GHz): 3.581, 0.394, 0.367

## CN(c1ccc2c(c1)CCCS2)C1CCCCCCC1, C18H27NS

47
CN(c1ccc2c(c1)CCCS2)C1CCCCCCC1
C -1.0143 -1.2976 -2.6370
N -0.2208 -0.9850 -1.4606
C -0.5650 -1.6561 -0.2886
C -1.2372 -2.8911 -0.3501
C -1.5293 -3.5970 0.8015
C -1.1908 -3.1130 2.0670
C -0.5486 -1.8776 2.1588
C -0.2516 -1.1748 0.9889
C -0.1418 -1.2543 3.4739
C -0.9135 -1.7692 4.6791
C -0.8016 -3.2802 4.7863
S -1.6789 -4.1044 3.4437
C 0.2764 0.3903 -1.3696
C -0.8880 1.3586 -1.1168
C -0.5683 2.8071 -0.7408
C 0.1226 3.6450 -1.8270
C 1.6366 3.8099 -1.6550
C 2.4239 2.5636 -1.2657
C 2.4549 1.4236 -2.2780
C 1.1224 0.7409 -2.6057
H -2.0896 -1.2605 -2.4331
H -0.7740 -2.2889 -3.0207
H -0.7902 -0.5812 -3.4213
H -1.5197 -3.3164 -1.3002
H -2.0342 -4.5512 0.7199
H 0.2269 -0.2139 1.1116
H 0.9247 -1.4388 3.6357
H -0.2573 -0.1722 3.3954
H -0.5127 -1.3111 5.5852
H -1.9661 -1.4916 4.6042
H 0.2448 -3.5877 4.7842
H -1.2652 -3.6541 5.6978
H 0.9500 0.4050 -0.5139
H -1.4991 0.9278 -0.3196
H -1.5135 1.3666 -2.0158
H -1.5203 3.2780 -0.4908
H 0.0216 2.8303 0.1800
H -0.1063 3.2242 -2.8066
H -0.3117 4.6460 -1.8322
H 1.8058 4.5564 -0.8746
H 2.0554 4.2306 -2.5732
H 2.0555 2.1901 -0.3076
H 3.4564 2.8667 -1.0779
H 3.1327 0.6584 -1.8909
H 2.8998 1.7824 -3.2099
H 0.5414 1.3510 -3.2976
H 1.3577 -0.1843 -3.1323

Rotational constants (GHz): 0.626, 0.148, 0.131

## N#Cc1ccc(CC(=O)/N=C\C(N)=O)cc1, C11H9N3O2

25
N#Cc1ccc(CC(=O)/N=C\C(N)=O)cc1
N -3.2218 -1.4037 3.6011
C -2.6726 -0.8926 2.7190
C -1.9976 -0.2643 1.6200
C -0.9506 0.6249 1.8605
C -0.3058 1.2287 0.7897
C -0.6876 0.9461 -0.5203
C 0.0821 1.5158 -1.6863
C 1.1515 0.5079 -2.0594
O 0.9698 -0.3908 -2.8516
N 2.3850 0.7365 -1.4512
C 2.8480 0.1100 -0.4501
C 2.1659 -0.9519 0.3816
N 1.3960 -1.8405 -0.2755
O 2.3485 -0.9399 1.5841
C -1.7368 0.0547 -0.7500
C -2.3956 -0.5457 0.3104
H -0.6430 0.8315 2.8747
H 0.5090 1.9151 0.9776
H -0.5653 1.6459 -2.5503
H 0.5403 2.4659 -1.4211
H 3.8202 0.4004 -0.0635
H 0.9157 -2.5370 0.2661
H 1.2861 -1.8121 -1.2752
H -2.0293 -0.1739 -1.7657
H -3.2120 -1.2311 0.1353

Rotational constants (GHz): 0.912, 0.391, 0.328